Conformers (computed, isolated molecules, atoms numbered as in the SMILES, hydrogens last, ±0.4 kJ/mol):

N#C[C@@H]1CCC[C@H](F)N1

conformer	shape	relative energy (kJ/mol)
1	C2 on C3 equatorial; F8 on C7 equatorial	0.0
2	C2 on C3 equatorial; F8 on C7 equatorial	4.3
3	differs in other angles	6.8

NC(=O)[C@@H]1CCC[C@@H](C(F)(F)F)N1

conformer	shape	relative energy (kJ/mol)
1	H14-N1-C2-O3 -2°; N1-C2-C4-C5 155°; C7-C8-C9-F10 -52°; C2 on C4 axial; C9 on C8 equatorial	0.0
2	H14-N1-C2-O3 172°; N1-C2-C4-C5 100°; C7-C8-C9-F10 179°; C2 on C4 equatorial; C9 on C8 axial	5.8
3	H14-N1-C2-O3 -178°; N1-C2-C4-C5 139°; C7-C8-C9-F10 -172°	16.2
4	H14-N1-C2-O3 -8°; N1-C2-C4-C5 -169°; C7-C8-C9-F10 57°; C2 on C4 equatorial; C9 on C8 axial	21.2
5	H14-N1-C2-O3 8°; N1-C2-C4-C5 97°; C7-C8-C9-F10 -59°	25.1

NC(=O)[C@@H]1CCC[C@H](C(F)(F)F)N1

conformer	shape	relative energy (kJ/mol)
1	H14-N1-C2-O3 5°; N1-C2-C4-C5 101°; C7-C8-C9-F10 -177°; C2 on C4 equatorial; C9 on C8 equatorial	0.0
2	H14-N1-C2-O3 -5°; N1-C2-C4-C5 148°; C7-C8-C9-F10 53°; C2 on C4 equatorial; C9 on C8 equatorial	3.2
3	H14-N1-C2-O3 168°; N1-C2-C4-C5 -101°; C7-C8-C9-F10 53°; C2 on C4 equatorial; C9 on C8 equatorial	12.8
4	H14-N1-C2-O3 -7°; N1-C2-C4-C5 -169°; C7-C8-C9-F10 65°; C2 on C4 equatorial; C9 on C8 equatorial	20.3

NC(=O)[C@@H]1CCC[C@@H](Cl)N1

conformer	shape	relative energy (kJ/mol)
1	H11-N1-C2-O3 169°; N1-C2-C4-C5 102°; C2 on C4 equatorial; Cl9 on C8 axial	0.0
2	H11-N1-C2-O3 -1°; N1-C2-C4-C5 155°; C2 on C4 axial; Cl9 on C8 equatorial	15.9
3	H11-N1-C2-O3 -7°; N1-C2-C4-C5 153°; C2 on C4 equatorial; Cl9 on C8 axial	20.0
4	H11-N1-C2-O3 168°; N1-C2-C4-C5 -90°; C2 on C4 equatorial; Cl9 on C8 axial	22.0
5	H11-N1-C2-O3 -3°; N1-C2-C4-C5 -45°	25.9

NC(=O)[C@@H]1CCC[C@H](Cl)N1

conformer	shape	relative energy (kJ/mol)
1	H11-N1-C2-O3 6°; N1-C2-C4-C5 100°; C2 on C4 equatorial; Cl9 on C8 equatorial	0.0
2	H11-N1-C2-O3 -162°; N1-C2-C4-C5 -8°; C2 on C4 axial; Cl9 on C8 axial	2.5
3	H11-N1-C2-O3 -175°; N1-C2-C4-C5 148°; C2 on C4 equatorial; Cl9 on C8 equatorial	2.9
4	H11-N1-C2-O3 13°; N1-C2-C4-C5 161°; C2 on C4 axial; Cl9 on C8 axial	9.0

NC(=O)[C@@H]1CCC[C@@H](S)N1

conformer	shape	relative energy (kJ/mol)
1	H11-N1-C2-O3 7°; N1-C2-C4-C5 101°; C7-C8-S9-H21 56°; C2 on C4 equatorial; S9 on C8 axial	0.0
2	H11-N1-C2-O3 171°; N1-C2-C4-C5 100°; C7-C8-S9-H21 -73°; C2 on C4 equatorial; S9 on C8 axial	3.7
3	H11-N1-C2-O3 -180°; N1-C2-C4-C5 154°; C7-C8-S9-H21 44°; C2 on C4 axial; S9 on C8 equatorial	4.9
4	H11-N1-C2-O3 -5°; N1-C2-C4-C5 -26°; C7-C8-S9-H21 -174°; C2 on C4 equatorial; S9 on C8 axial	5.0
5	H11-N1-C2-O3 8°; N1-C2-C4-C5 -46°; C7-C8-S9-H21 -156°; C2 on C4 axial; S9 on C8 equatorial	14.7